Isomers, calculated (gas phase, 298.15 K, ±0.02 eV)

C10H8FN3O

| isomer | ΔH relative to the lowest isomer listed (eV) |
| --- | --- |
| O=C(c1ccccc1)[C@H](F)c1cn[nH]n1 | 1.923 |
| NC(=O)c1cc(-c2ccc(F)cc2)n[nH]1 | 0.453 |
| Nc1nc(=O)[nH]cc1-c1ccc(F)cc1 | 0.000 |

C19H29NO4

| isomer | ΔH relative to the lowest isomer listed (eV) |
| --- | --- |
| C#C[C@H]1COC[C@H]1[C@@H](C)[C@]12CCOC[C@H]1NC[C@@H]1CCOCO[C@H]12 | 0.141 |
| C#C[C@H]1COC[C@H]1[C@H](C)[C@]12CCOC[C@@H]1NC[C@H]1CCOCO[C@@H]12 | 0.092 |
| C#C[C@H]1COC[C@H]1[C@@H](C)[C@@]12CCOC[C@H]1NC[C@@H]1CCOCO[C@H]12 | 0.023 |
| C#C[C@H]1COC[C@@H]1[C@H](C)[C@]12CCOC[C@H]1NC[C@@H]1CCOCO[C@H]12 | 0.000 |